Geometry, calculated (isolated molecules, Å, at the energy minimum)

Sc1cc(-c2ccccc2)c(C2CC2)o1, C13H12OS:

27
C13H12OS
C -0.61 0.94 1.63
C -0.40 1.80 2.85
H -1.23 1.35 0.85
C 0.73 -0.47 -0.08
C 2.37 -1.00 1.36
C 1.98 -1.16 0.07
H -2.37 0.78 2.99
H -0.84 2.78 2.84
S 3.70 -1.68 2.25
H 1.63 -0.17 -2.59
H 0.56 1.73 3.33
C -2.22 -0.34 -2.42
H -3.30 -0.40 -2.37
H 2.51 -1.72 -0.69
C -1.30 0.61 2.94
C -0.20 -0.14 -3.71
O 1.45 -0.25 2.03
C -1.47 -0.44 -1.26
C -0.07 -0.37 -1.30
H -1.96 -0.59 -0.31
H 0.30 -0.02 -4.66
C 0.55 -0.22 -2.54
C -1.59 -0.19 -3.65
C 0.47 0.08 1.14
H -2.17 -0.12 -4.56
H 4.40 -0.54 2.39
H -0.94 -0.25 3.48

Rotational constants (GHz): 0.803, 0.351, 0.257

COC(=O)C(C)(C)CSC, C7H14O2S:

24
C7H14O2S
H 1.98 3.15 -1.49
O -0.83 -1.28 -1.27
H -0.07 1.51 2.08
C -0.23 -1.20 1.90
C -1.96 0.15 0.69
C -0.31 -1.88 -2.47
C -0.47 -0.16 0.80
H 1.37 0.86 1.29
O 1.28 -0.76 -0.74
H -0.57 -0.81 2.86
H -2.53 -0.75 0.49
C 1.93 2.42 -0.69
C 0.10 -0.74 -0.48
H -0.79 -2.12 1.69
C 0.32 1.11 1.15
H 2.22 1.44 -1.05
H -2.16 0.87 -0.10
S 0.22 2.40 -0.12
H -2.30 0.57 1.64
H 0.83 -1.45 1.98
H 0.16 -1.12 -3.09
H -1.17 -2.30 -2.98
H 2.60 2.74 0.11
H 0.41 -2.65 -2.22

Rotational constants (GHz): 1.406, 0.893, 0.714

O=C(O)C(Nc1cccs1)C(=O)O, C7H7NO4S:

20
C7H7NO4S
C -0.12 1.15 0.52
O -0.22 1.39 2.89
C -0.20 2.66 0.21
H -0.88 2.86 1.96
C 0.37 0.93 1.95
H 1.78 0.04 1.15
H 0.94 1.16 -1.20
N 0.72 0.51 -0.46
O 0.19 3.10 -0.84
C -0.09 -2.79 -2.26
H -0.75 -1.59 0.79
O 1.48 0.23 2.06
C 0.29 -0.75 -0.92
H -1.16 -3.74 -0.66
S 0.69 -1.27 -2.51
O -0.77 3.40 1.15
H -1.14 0.78 0.49
H -0.09 -3.52 -3.05
C -0.63 -2.87 -1.02
C -0.42 -1.70 -0.24

Rotational constants (GHz): 1.319, 0.435, 0.365

CN(C)c1cc2ccc(Cl)cc2o1, C10H10ClNO:

23
C10H10ClNO
H -0.02 3.03 -2.75
C -0.17 2.03 -2.36
H 1.37 -2.32 2.28
C 0.25 -0.97 1.02
H -1.22 1.87 -2.17
C 1.99 2.22 -1.25
C 1.13 -0.02 0.39
H -0.65 -3.60 2.94
C -1.03 -0.66 0.55
Cl -3.37 -3.34 2.26
C -0.73 -2.76 2.27
H 2.44 2.30 -0.26
N 0.59 1.90 -1.12
H 2.54 1.46 -1.82
C -2.17 -1.35 0.89
H 2.09 3.17 -1.75
C 0.33 0.78 -0.37
H -3.15 -1.09 0.51
H 0.17 1.31 -3.12
H 2.20 0.05 0.49
C -1.99 -2.41 1.77
O -0.98 0.42 -0.30
C 0.40 -2.04 1.89

Rotational constants (GHz): 2.214, 0.334, 0.293

CN(C)CSC(=O)CS, C5H11NOS2:

20
C5H11NOS2
H 1.89 -0.98 -0.04
H -1.48 -2.12 0.57
C -0.51 0.51 -1.69
O 0.37 -0.18 -2.14
N 0.31 -1.36 1.27
C -0.24 -0.91 2.53
S 0.37 3.09 -1.76
H 2.23 -0.66 1.67
H -0.22 -1.86 -0.67
H -0.87 1.78 -3.37
C 1.48 -0.58 0.88
H 0.52 -0.99 3.30
H 1.42 2.47 -2.32
C -0.66 -1.48 0.24
H 1.24 0.48 0.73
C -0.85 1.86 -2.29
S -1.50 0.10 -0.28
H -1.08 -1.54 2.81
H -1.82 2.22 -1.93
H -0.58 0.14 2.49

Rotational constants (GHz): 1.963, 0.642, 0.604

CC(C)[C@@H]1CCC[C@@H](C2CC2)C1, C12H22:

34
C12H22
C -1.30 -0.20 -1.57
H 2.28 1.02 2.24
H 0.60 -2.12 -2.39
H 1.06 0.52 3.42
H -0.67 0.63 1.61
C 0.73 -3.32 -0.54
H -0.93 -0.06 -2.59
H 0.82 3.25 2.04
H -2.18 -0.84 -1.64
C 1.00 0.00 -0.59
H -1.49 -3.35 -0.48
H 0.80 -3.14 0.52
C -0.04 2.59 2.15
H 1.78 -0.52 -0.03
H 1.55 1.97 0.04
H -0.90 3.08 1.69
H -0.69 3.00 -0.41
H -0.78 -4.15 -1.95
H 1.52 -3.94 -0.94
H -0.25 2.49 3.22
C 1.32 0.51 2.36
C -0.42 2.02 -0.81
C -0.22 -0.91 -0.76
C -0.65 -3.45 -1.14
C 0.65 1.35 0.06
H 1.45 -0.53 2.06
H 1.41 0.20 -1.59
C 0.18 -2.22 -1.40
H -0.62 -1.14 0.24
C -1.67 1.15 -0.97
H -2.15 1.01 -0.00
C 0.24 1.22 1.54
H -2.39 1.66 -1.61
H 0.01 2.20 -1.80

Rotational constants (GHz): 1.429, 0.608, 0.486